# Reaction enthalpies from bond strengths (computed, gas phase, 298.15 K, bond dissociation enthalpies in kJ/mol, ±2 kJ/mol)

C=CC1CCCC(SC)O1 + O -> C=CC1CCCC(O)O1 + CS: ΔH 19.6 kJ/mol
  broken: C-S in C=CC1CCCC(SC)O1 301.1, O-H in O 496.4
  formed: C-O in C=CC1CCCC(O)O1 417.6, S-H in CS 360.3

C=CC1CCCCO1 + O -> C=CC1CCCC(O)O1 + [H][H]: ΔH 46.0 kJ/mol
  broken: C-H in C=CC1CCCCO1 402.6, O-H in O 496.4
  formed: C-O in C=CC1CCCC(O)O1 417.6, H-H in [H][H] 435.4